**Conformers (computed, isolated molecules, atoms numbered as in the SMILES, hydrogens last, ±0.1 kcal/mol)**

**COC(=O)[C@@H]1NC[C@@H](S(N)(=O)=O)[C@H]1NN**

conformer	shape	energy above the lowest (kcal/mol)
1	C1-O2-C3-O4 0°; O2-C3-C5-N6 178°; C7-C8-S9-N10 176°; C8-S9-N10-H24 -81°; C8-C13-N14-N15 -77°; hydrogen bond N15-H···O11 2.16 Å	0.00
2	C1-O2-C3-O4 1°; O2-C3-C5-N6 -162°; C7-C8-S9-N10 -69°; C8-S9-N10-H24 121°; C8-C13-N14-N15 59°; hydrogen bond N6-H···O4 2.19 Å; hydrogen bond N15-H···O12 2.13 Å	0.62
3	C1-O2-C3-O4 1°; O2-C3-C5-N6 -166°; C7-C8-S9-N10 -65°; C8-S9-N10-H24 118°; C8-C13-N14-N15 -176°; hydrogen bond N6-H···O4 2.20 Å; hydrogen bond N14-H···O12 2.26 Å	2.95
4	C1-O2-C3-O4 0°; O2-C3-C5-N6 39°; C7-C8-S9-N10 -69°; C8-S9-N10-H24 -111°; C8-C13-N14-N15 59°; hydrogen bond N15-H···O11 2.13 Å	3.22
5	C1-O2-C3-O4 0°; O2-C3-C5-N6 -157°; C7-C8-S9-N10 -58°; C8-S9-N10-H24 -116°; C8-C13-N14-N15 -81°; hydrogen bond N15-H···O12 2.18 Å	3.28

**COC(=O)[C@@H]1NC[C@H](S(N)(=O)=O)[C@@H]1NN**

conformer	shape	energy above the lowest (kcal/mol)
1	C1-O2-C3-O4 5°; O2-C3-C5-N6 -166°; C7-C8-S9-N10 -171°; C8-S9-N10-H24 -75°; C8-C13-N14-N15 80°; hydrogen bond N6-H···O4 2.24 Å; hydrogen bond N15-H···O11 2.16 Å	0.00
2	C1-O2-C3-O4 -7°; O2-C3-C5-N6 2°; C7-C8-S9-N10 169°; C8-S9-N10-H24 -159°; C8-C13-N14-N15 168°; hydrogen bond N14-H···O12 2.27 Å	1.28
3	C1-O2-C3-O4 5°; O2-C3-C5-N6 -168°; C7-C8-S9-N10 -55°; C8-S9-N10-H24 136°; C8-C13-N14-N15 84°; hydrogen bond N6-H···O4 2.23 Å; hydrogen bond N15-H···O12 2.17 Å	2.15
4	C1-O2-C3-O4 -3°; O2-C3-C5-N6 -2°; C7-C8-S9-N10 -180°; C8-S9-N10-H24 81°; C8-C13-N14-N15 78°; hydrogen bond N15-H···O11 2.21 Å	2.58
5	C1-O2-C3-O4 5°; O2-C3-C5-N6 -174°; C7-C8-S9-N10 69°; C8-S9-N10-H24 111°; C8-C13-N14-N15 -63°; hydrogen bond N15-H···O12 2.11 Å	3.60

**COC(=O)[C@@H]1NC[C@@](S)(NN)C[C@]1(C(F)(F)P(C)C)[Si](C)(C)C**

conformer	shape	energy above the lowest (kcal/mol)
1	C1-O2-C3-O4 -1°; O2-C3-C5-N6 98°; C7-C8-S9-H31 165°; C7-C8-N10-N11 -32°; C8-N10-N11-H33 -144°; C3 on C5 axial; S9 on C8 equatorial; N10 on C8 axial; C14 on C13 axial; Si20 on C13 equatorial	0.00
2	C1-O2-C3-O4 0°; O2-C3-C5-N6 -85°; C7-C8-S9-H31 76°; C7-C8-N10-N11 -57°; C8-N10-N11-H33 93°; C3 on C5 axial; S9 on C8 equatorial; N10 on C8 axial; C14 on C13 axial; Si20 on C13 equatorial	0.32
3	C1-O2-C3-O4 1°; O2-C3-C5-N6 -157°; C7-C8-S9-H31 78°; C7-C8-N10-N11 -55°; C8-N10-N11-H33 90°	2.26
4	C1-O2-C3-O4 0°; O2-C3-C5-N6 19°; C7-C8-S9-H31 -36°; C7-C8-N10-N11 -47°; C8-N10-N11-H33 46°	4.48
5	C1-O2-C3-O4 -6°; O2-C3-C5-N6 -15°; C7-C8-S9-H31 -175°; C7-C8-N10-N11 -52°; C8-N10-N11-H33 -79°	5.14